Computed bond dissociation enthalpy by substituent (isolated molecules, 298.15 K, ±0.5 kcal/mol):

| substituent | molecule | product | bond dissociation enthalpy (kcal/mol) |
| --- | --- | --- | --- |
| vinyl | C=CCc1cccc(C=C)c1 | [CH2]C=C + C=Cc1c[c]ccc1 | 88.2 |
| methylthio | C=Cc1cccc(CSC)c1 | C=Cc1c[c]ccc1 + [CH2]SC | 95.9 |
| carbamoyl | C=Cc1cccc(CC(N)=O)c1 | C=Cc1c[c]ccc1 + [CH2]C(N)=O | 100.1 |
| cyclobutyl | C=Cc1cccc(CC2CCC2)c1 | C=Cc1c[c]ccc1 + [CH2]C1CCC1 | 102.4 |
| chloromethyl | C=Cc1cccc(CCCl)c1 | C=Cc1c[c]ccc1 + [CH2]CCl | 102.7 |
| methoxymethyl | C=Cc1cccc(CCOC)c1 | C=Cc1c[c]ccc1 + [CH2]COC | 103.6 |
| propargyl | C#CCCc1cccc(C=C)c1 | C#CC[CH2] + C=Cc1c[c]ccc1 | 103.6 |
| 2-hydroxyethyl | C=Cc1cccc(CCCO)c1 | C=Cc1c[c]ccc1 + [CH2]CCO | 103.7 |

| substituent | molecule | product | bond dissociation enthalpy (kcal/mol) |
| --- | --- | --- | --- |
| fluoro | N#Cc1cccc(C(=O)OCF)c1 | N#Cc1cccc([C]=O)c1 + [O]CF | 95.4 |
| chloro | N#Cc1cccc(C(=O)OCCl)c1 | N#Cc1cccc([C]=O)c1 + [O]CCl | 97.1 |
| carbamoyl | N#Cc1cccc(C(=O)OCC(N)=O)c1 | N#Cc1cccc([C]=O)c1 + NC(=O)C[O] | 98.4 |
| acetyl | CC(=O)COC(=O)c1cccc(C#N)c1 | CC(=O)C[O] + N#Cc1cccc([C]=O)c1 | 100.4 |
| trifluoromethyl | N#Cc1cccc(C(=O)OCC(F)(F)F)c1 | N#Cc1cccc([C]=O)c1 + [O]CC(F)(F)F | 100.7 |
| aminomethyl | N#Cc1cccc(C(=O)OCCN)c1 | N#Cc1cccc([C]=O)c1 + NCC[O] | 101.4 |
| cyclopropyl | N#Cc1cccc(C(=O)OCC2CC2)c1 | N#Cc1cccc([C]=O)c1 + [O]CC1CC1 | 101.4 |
| dimethylamino | CN(C)COC(=O)c1cccc(C#N)c1 | CN(C)C[O] + N#Cc1cccc([C]=O)c1 | 101.5 |

| substituent | molecule | product | bond dissociation enthalpy (kcal/mol) |
| --- | --- | --- | --- |
| methylthio | CSCC#CCC(C)C | CSCC#C[CH]C(C)C + [H] | 89.2 |
| amino | CC(C)CC#CCN | CC(C)[CH]C#CCN + [H] | 89.3 |
| isopropyl | CC(C)CC#CCC(C)C | CC(C)[CH]C#CCC(C)C + [H] | 89.3 |
| ethyl | CCCC#CCC(C)C | CCCC#C[CH]C(C)C + [H] | 89.4 |
| aminomethyl | CC(C)CC#CCCN | CC(C)[CH]C#CCCN + [H] | 89.6 |
| carboxy | CC(C)CC#CCC(=O)O | CC(C)[CH]C#CCC(=O)O + [H] | 89.6 |
| carbamoyl | CC(C)CC#CCC(N)=O | CC(C)[CH]C#CCC(N)=O + [H] | 89.7 |
| acetoxy | CC(=O)OCC#CCC(C)C | CC(=O)OCC#C[CH]C(C)C + [H] | 89.8 |